Calculated positions (pm) and forces (nN, ±0.014), distorted molecules. Atoms in the order of the SMILES, hydrogens last

**O=C(O)C/C=C/C=C\C=C/OC(F)(F)F**

Energy above the relaxed shape: 62 zJ

O1: at (88.7, -481.9, 79.3); force (0.251, -0.454, 0.521)
C2: at (20.8, -466.9, -18.2); force (-0.566, 2.093, -0.122)
O3: at (21.5, -547.3, -123.7); force (0.891, -1.948, -0.344)
C4: at (-74.0, -352.1, -44.1); force (-0.790, 0.484, -0.745)
C5: at (-59.8, -240.0, 53.4); force (-0.166, -2.021, 0.723)
C6: at (-42.5, -114.0, 18.6); force (0.557, 1.856, -1.253)
C7: at (-25.7, -7.9, 113.9); force (-0.654, 0.966, 3.768)
C8: at (-8.4, 125.4, 93.1); force (-0.527, -3.682, -3.616)
C9: at (1.1, 178.9, -41.8); force (0.734, 1.914, 1.199)
C10: at (24.8, 309.5, -62.8); force (0.159, 0.584, -0.923)
O11: at (38.4, 396.4, 44.8); force (-0.112, 2.594, -0.874)
C12: at (57.9, 533.7, 9.0); force (1.555, -5.751, 0.820)
F13: at (69.8, 599.0, 120.5); force (-0.309, 0.826, 0.410)
F14: at (-41.6, 577.2, -63.0); force (-0.243, 0.899, -0.576)
F15: at (173.5, 541.7, -58.8); force (-1.062, 0.842, -0.150)
H16: at (84.1, -618.4, -100.3); force (-0.449, 0.300, -0.449)
H17: at (-176.6, -394.8, -39.1); force (0.804, 0.329, -0.224)
H18: at (-58.0, -314.4, -147.9); force (-0.299, -0.706, 1.161)
H19: at (-62.5, -266.9, 158.6); force (0.036, 0.071, -0.101)
H20: at (-38.1, -86.7, -86.8); force (-0.033, -0.310, 0.192)
H21: at (-36.6, -36.4, 222.7); force (0.370, 0.136, -2.089)
H22: at (-4.0, 189.3, 174.5); force (0.248, 1.850, 2.057)
H23: at (-1.2, 115.4, -127.9); force (-0.211, -0.279, -0.320)
H24: at (37.5, 355.5, -162.0); force (-0.186, -0.592, 0.933)

**CC(=O)CC[C@@H](C)OC(=O)CB(O)O**

Energy above the relaxed shape: 156 zJ

C1: at (61.4, -101.5, -298.9); force (0.013, 0.031, -0.015)
C2: at (-62.3, -108.0, -213.8); force (0.022, -0.040, 0.050)
O3: at (-170.4, -70.3, -253.6); force (-0.016, 0.016, 0.001)
C4: at (-45.4, -166.2, -74.8); force (0.029, -0.188, -0.068)
C5: at (-161.5, -134.1, 17.7); force (1.094, -0.512, -0.855)
C6: at (-173.9, 13.1, 52.2); force (1.897, -2.450, -1.629)
C7: at (-293.9, 21.3, 132.7); force (-0.247, 11.705, 2.716)
O8: at (-58.0, 52.3, 131.5); force (-0.585, -0.015, 0.259)
C9: at (42.1, 114.2, 69.3); force (-0.059, 0.032, -0.040)
O10: at (43.7, 138.1, -49.8); force (-0.034, -0.006, -0.039)
C11: at (154.3, 149.5, 162.1); force (-0.012, -0.013, 0.030)
B12: at (297.8, 115.3, 100.8); force (0.007, 0.003, -0.017)
O13: at (405.3, 89.6, 180.2); force (-0.004, -0.004, 0.070)
O14: at (318.0, 114.0, -32.7); force (0.004, -0.003, 0.021)
H15: at (126.3, -23.2, -259.5); force (-0.012, -0.019, -0.009)
H16: at (35.2, -78.6, -401.7); force (-0.005, 0.006, 0.008)
H17: at (116.8, -195.2, -293.8); force (0.005, -0.018, 0.006)
H18: at (50.2, -133.2, -33.7); force (0.001, -0.004, 0.010)
H19: at (-36.0, -274.5, -87.3); force (0.037, -0.031, -0.052)
H20: at (-254.6, -164.4, -30.5); force (0.069, 0.049, 0.015)
H21: at (-152.1, -190.7, 110.6); force (0.010, 0.059, -0.019)
H22: at (-174.4, 73.3, -38.3); force (-0.339, 0.092, 0.190)
H23: at (-299.3, 148.2, 163.2); force (0.032, -5.026, -1.068)
H24: at (-385.4, 16.0, 83.4); force (-2.088, -1.387, -1.550)
H25: at (-291.4, -15.5, 229.9); force (0.183, -2.284, 2.080)
H26: at (151.3, 258.4, 173.8); force (-0.005, -0.016, -0.003)
H27: at (136.9, 106.1, 260.4); force (0.001, 0.017, -0.016)
H28: at (384.7, 90.6, 273.6); force (0.013, -0.003, -0.063)
H29: at (235.2, 134.3, -78.2); force (-0.009, 0.007, -0.015)

**OC[C@@H](Cc1ccco1)c1ccco1**

Energy above the relaxed shape: 290 zJ

O1: at (332.0, 65.6, 112.8); force (1.113, 0.783, -5.249)
C2: at (205.3, 66.7, 167.5); force (-4.345, 4.903, -1.999)
C3: at (87.1, -1.7, 81.4); force (8.612, -5.110, 3.683)
C4: at (-40.2, 0.3, 154.3); force (-1.308, -3.025, 0.402)
C5: at (-141.6, -82.2, 77.1); force (1.575, 1.927, 3.235)
C6: at (-251.4, -52.4, 7.9); force (-1.434, 7.462, 0.639)
C7: at (-308.6, -170.8, -29.6); force (-6.922, 1.173, -6.037)
C8: at (-229.5, -265.1, 6.5); force (3.990, -9.519, 3.734)
O9: at (-129.5, -215.7, 84.7); force (1.528, -0.393, -0.680)
C10: at (91.8, 54.9, -49.7); force (-2.083, -0.783, -3.653)
C11: at (127.8, 6.6, -174.1); force (0.122, 1.485, 1.305)
C12: at (87.3, 109.3, -265.2); force (1.591, 1.262, -4.677)
C13: at (29.1, 211.5, -195.0); force (2.175, -7.015, 1.890)
O14: at (22.5, 171.6, -62.3); force (0.916, 1.421, -0.892)
H15: at (330.0, 100.8, 14.5); force (-0.343, -1.721, 4.825)
H16: at (212.5, 28.6, 266.0); force (-0.066, -1.021, 1.355)
H17: at (166.0, 176.0, 174.2); force (1.150, -2.127, 0.475)
H18: at (131.9, -111.0, 82.5); force (-1.960, 2.785, -1.124)
H19: at (-68.2, 101.1, 161.3); force (-1.546, 2.110, 0.431)
H20: at (-24.9, -41.9, 256.8); force (-0.391, 0.531, -1.284)
H21: at (-297.2, 50.7, -3.4); force (1.430, -2.442, 0.015)
H22: at (-395.6, -178.1, -96.9); force (0.886, -0.295, 1.086)
H23: at (-224.4, -378.9, 8.0); force (-0.858, 3.098, -0.722)
H24: at (182.4, -84.6, -195.9); force (-0.428, 0.424, 0.185)
H25: at (114.9, 113.2, -379.7); force (-1.334, -0.183, 4.187)
H26: at (-14.8, 298.7, -218.7); force (-2.071, 4.269, -1.121)